# Deprotonation enthalpies of C=CCC(C=O)=NO (calculated, gas phase, 298.15 K, from a machine-learned potential, ±1.9 kJ/mol)

| ion formed | atom | deprotonation enthalpy (kJ/mol) |
| --- | --- | --- |
| C=CCC(C=O)=N[O-] | O | 1414.7 |